**Reaction enthalpies from bond strengths (computed, isolated molecules, 298.15 K, bond dissociation enthalpies in kJ/mol, machine-learned potential, ±3 kJ/mol)**

CN(C)c1cccc(C(=O)OCO)c1 + ClCl (chlorine) → CN(C)c1ccc(Cl)c(C(=O)OCO)c1 + Cl (hydrogen chloride); broken C-H in CN(C)c1cccc(C(=O)OCO)c1 481, Cl-Cl in ClCl (chlorine) 242; formed C-Cl in CN(C)c1ccc(Cl)c(C(=O)OCO)c1 392, H-Cl in Cl (hydrogen chloride) 431; ΔH 723 - 823 = -100 kJ/mol